Calculated bond dissociation enthalpy by substituent (isolated molecules, 298.15 K, ±2 kJ/mol):

| substituent | molecule | product | bond dissociation enthalpy (kJ/mol) |
| --- | --- | --- | --- |
| acetamido | CC(=O)NC1CCN(C(C)=O)C(=O)C1 | CC(=O)NC1[CH]C(=O)N(C(C)=O)CC1 + [H] | 389.2 |
| methylsulfonyl | CC(=O)N1CCC(S(C)(=O)=O)CC1=O | CC(=O)N1CCC(S(C)(=O)=O)[CH]C1=O + [H] | 389.5 |
| aminomethyl | CC(=O)N1CCC(CN)CC1=O | CC(=O)N1CCC(CN)[CH]C1=O + [H] | 386.7 |
| mercapto | CC(=O)N1CCC(S)CC1=O | CC(=O)N1CCC(S)[CH]C1=O + [H] | 386.4 |
| hydroxy | CC(=O)N1CCC(O)CC1=O | CC(=O)N1CCC(O)[CH]C1=O + [H] | 395.3 |
| nitro | CC(=O)N1CCC([N+](=O)[O-])CC1=O | CC(=O)N1CCC([N+](=O)[O-])[CH]C1=O + [H] | 398.0 |
| vinyl | C=CC1CCN(C(C)=O)C(=O)C1 | C=CC1[CH]C(=O)N(C(C)=O)CC1 + [H] | 390.0 |
| isopropyl | CC(=O)N1CCC(C(C)C)CC1=O | CC(=O)N1CCC(C(C)C)[CH]C1=O + [H] | 386.1 |
| tert-butyl | CC(=O)N1CCC(C(C)(C)C)CC1=O | CC(=O)N1CCC(C(C)(C)C)[CH]C1=O + [H] | 382.9 |
| carbamoyl | CC(=O)N1CCC(C(N)=O)CC1=O | CC(=O)N1CCC(C(N)=O)[CH]C1=O + [H] | 391.1 |
| ethynyl | C#CC1CCN(C(C)=O)C(=O)C1 | C#CC1[CH]C(=O)N(C(C)=O)CC1 + [H] | 391.8 |
| ethyl | CCC1CCN(C(C)=O)C(=O)C1 | CCC1[CH]C(=O)N(C(C)=O)CC1 + [H] | 386.4 |
| dimethylamino | CC(=O)N1CCC(N(C)C)CC1=O | CC(=O)N1CCC(N(C)C)[CH]C1=O + [H] | 390.5 |
| amino | CC(=O)N1CCC(N)CC1=O | CC(=O)N1CCC(N)[CH]C1=O + [H] | 391.1 |
| methyl | CC(=O)N1CCC(C)CC1=O | CC(=O)N1CCC(C)[CH]C1=O + [H] | 387.4 |
| carboxy | CC(=O)N1CCC(C(=O)O)CC1=O | CC(=O)N1CCC(C(=O)O)[CH]C1=O + [H] | 390.0 |
| H | CC(=O)N1CCCCC1=O | CC(=O)N1CCC[CH]C1=O + [H] | 384.7 |
| cyano | CC(=O)N1CCC(C#N)CC1=O | CC(=O)N1CCC(C#N)[CH]C1=O + [H] | 394.6 |
| fluoro | CC(=O)N1CCC(F)CC1=O | CC(=O)N1CCC(F)[CH]C1=O + [H] | 396.8 |
| methylthio | CSC1CCN(C(C)=O)C(=O)C1 | CSC1[CH]C(=O)N(C(C)=O)CC1 + [H] | 384.7 |